Conformers, computed (isolated molecules, atoms numbered as in the SMILES, hydrogens last, ±0.1 kcal/mol)

**CC[C@H](CC(=O)OC)C(=O)NCS(C)(=O)=O**

conformer: shape, ΔE (kcal/mol)
1: C1-C2-C3-C4 -66°; C2-C3-C4-C5 178°; C3-C4-C5-O6 -7°; C4-C5-O7-C8 180°; C2-C3-C9-O10 84°, 0.00
2: C1-C2-C3-C4 -72°; C2-C3-C4-C5 158°; C3-C4-C5-O6 -2°; C4-C5-O7-C8 179°; C2-C3-C9-O10 23°; hydrogen bond N11-H···O6 2.08 Å, 0.13
3: C1-C2-C3-C4 60°; C2-C3-C4-C5 55°; C3-C4-C5-O6 -111°; C4-C5-O7-C8 -179°; C2-C3-C9-O10 108°, 2.41
4: C1-C2-C3-C4 45°; C2-C3-C4-C5 64°; C3-C4-C5-O6 27°; C4-C5-O7-C8 -177°; C2-C3-C9-O10 32°, 2.86

**CCC(CC)C(=O)NCN(C)C**

1: C1-C2-C3-C4 -60°; C2-C3-C4-C5 -170°; C2-C3-C6-O7 -89°; C3-C6-N8-C9 -178°; C6-N8-C9-N10 -98°, 0.00
2: C1-C2-C3-C4 179°; C2-C3-C4-C5 -64°; C2-C3-C6-O7 -53°; C3-C6-N8-C9 174°; C6-N8-C9-N10 -105°, 0.20
3: C1-C2-C3-C4 -63°; C2-C3-C4-C5 179°; C2-C3-C6-O7 77°; C3-C6-N8-C9 180°; C6-N8-C9-N10 113°, 0.29
4: C1-C2-C3-C4 179°; C2-C3-C4-C5 -172°; C2-C3-C6-O7 130°; C3-C6-N8-C9 -174°; C6-N8-C9-N10 117°, 0.92
5: C1-C2-C3-C4 -75°; C2-C3-C4-C5 171°; C2-C3-C6-O7 -138°; C3-C6-N8-C9 173°; C6-N8-C9-N10 -112°, 1.79

**CC[C@H](CN)C(=O)NCOC(C)=O**

1: C1-C2-C3-C4 -59°; C2-C3-C4-N5 -54°; C3-C4-N5-H22 -168°; C2-C3-C6-O7 -90°; C3-C6-N8-C9 176°; hydrogen bond N8-H···N5 2.01 Å, 0.00
2: C1-C2-C3-C4 59°; C2-C3-C4-N5 163°; C3-C4-N5-H22 175°; C2-C3-C6-O7 -21°; C3-C6-N8-C9 175°; hydrogen bond N8-H···N5 1.99 Å, 0.11
3: C1-C2-C3-C4 -173°; C2-C3-C4-N5 -52°; C3-C4-N5-H22 -175°; C2-C3-C6-O7 58°; C3-C6-N8-C9 -173°; hydrogen bond N5-H···O7 2.25 Å, 4.25
4: C1-C2-C3-C4 -91°; C2-C3-C4-N5 61°; C3-C4-N5-H22 -175°; C2-C3-C6-O7 -136°; C3-C6-N8-C9 -175°, 4.70
5: C1-C2-C3-C4 -89°; C2-C3-C4-N5 62°; C3-C4-N5-H22 -175°; C2-C3-C6-O7 -140°; C3-C6-N8-C9 170°, 4.83

**CC[C@H](CS)C(=O)NCC(C)(C)C**

1: C1-C2-C3-C4 -60°; C2-C3-C4-S5 -53°; C3-C4-S5-H22 71°; C2-C3-C6-O7 -108°; C3-C6-N8-C9 180°, 0.00
2: C1-C2-C3-C4 56°; C2-C3-C4-S5 157°; C3-C4-S5-H22 -59°; C2-C3-C6-O7 -7°; C3-C6-N8-C9 -179°, 0.36
3: C1-C2-C3-C4 62°; C2-C3-C4-S5 58°; C3-C4-S5-H22 66°; C2-C3-C6-O7 101°; C3-C6-N8-C9 176°, 0.61
4: C1-C2-C3-C4 -73°; C2-C3-C4-S5 156°; C3-C4-S5-H22 -67°; C2-C3-C6-O7 10°; C3-C6-N8-C9 -176°, 0.64
5: C1-C2-C3-C4 -67°; C2-C3-C4-S5 177°; C3-C4-S5-H22 72°; C2-C3-C6-O7 94°; C3-C6-N8-C9 -3°, 1.26

**CC[C@H](CSC)C(=O)NCN**

1: C1-C2-C3-C4 -176°; C2-C3-C4-S5 -171°; C3-C4-S5-C6 -56°; C2-C3-C7-O8 -119°; C3-C7-N9-C10 171°, 0.00
2: C1-C2-C3-C4 -176°; C2-C3-C4-S5 67°; C3-C4-S5-C6 73°; C2-C3-C7-O8 56°; C3-C7-N9-C10 -171°, 0.92
3: C1-C2-C3-C4 61°; C2-C3-C4-S5 57°; C3-C4-S5-C6 68°; C2-C3-C7-O8 102°; C3-C7-N9-C10 -175°, 1.95
4: C1-C2-C3-C4 -60°; C2-C3-C4-S5 -59°; C3-C4-S5-C6 -87°; C2-C3-C7-O8 -169°; C3-C7-N9-C10 -176°, 2.33
5: C1-C2-C3-C4 -178°; C2-C3-C4-S5 -180°; C3-C4-S5-C6 175°; C2-C3-C7-O8 -120°; C3-C7-N9-C10 160°, 2.92

**CC[C@H](S)C(=O)NCS**

1: C1-C2-C3-S4 -179°; C2-C3-S4-H16 179°; C2-C3-C5-O6 -99°; C3-C5-N7-C8 175°; C5-N7-C8-S9 -74°, 0.00
2: C1-C2-C3-S4 179°; C2-C3-S4-H16 32°; C2-C3-C5-O6 -100°; C3-C5-N7-C8 177°; C5-N7-C8-S9 -74°, 1.60
3: C1-C2-C3-S4 -64°; C2-C3-S4-H16 83°; C2-C3-C5-O6 -14°; C3-C5-N7-C8 -176°; C5-N7-C8-S9 74°, 1.65
4: C1-C2-C3-S4 63°; C2-C3-S4-H16 -87°; C2-C3-C5-O6 86°; C3-C5-N7-C8 168°; C5-N7-C8-S9 -75°, 1.67